**Bonds broken and formed (computed, gas phase, 298.15 K, bond dissociation enthalpies in kcal/mol, ±0.5 kcal/mol)**

O=C(O)COC(F)(F)F + CCl → C + O=C(O)C(Cl)OC(F)(F)F
Broken: H-C in O=C(O)COC(F)(F)F 92.3, C-Cl in CCl 83.6
Formed: H-C in C 104.7, C-Cl in O=C(O)C(Cl)OC(F)(F)F 70.5
ΔH = 175.9 - 175.2 = 0.7 kcal/mol

C=CCC(=O)OC(C)=O + N → C=CCN + CC(=O)OC=O
Broken: C-C in C=CCC(=O)OC(C)=O 75.0, N-H in N 107.2
Formed: C-N in C=CCN 71.0, C-H in CC(=O)OC=O 97.7
ΔH = 182.2 - 168.7 = 13.5 kcal/mol